Calculated tautomeric equilibria (gas phase, 298.15 K, machine-learned potential, ±1.9 kJ/mol)

| tautomer A | tautomer B | ΔH (A to B) (kJ/mol) | ΔG (A to B) (kJ/mol) | B at equilibrium (%) |
| --- | --- | --- | --- | --- |
| CN(C)C(O)=CB(O)O | CN(C)C(=O)CB(O)O | -70 | -73 | >99 |
| NC(O)=C1COC(=O)C1Cl | NC(=O)C1COC(=O)C1Cl | -85 | -84 | >99 |
| NC(O)=C1COC(O)=C1Cl | NC(=O)C1COC(=O)C1Cl | -176 | -174 | >99 |
| N=C(O)C1COC(=O)C1Cl | NC(=O)C1COC(=O)C1Cl | -55 | -56 | >99 |
| NC(=O)C1COC(O)=C1Cl | NC(=O)C1COC(=O)C1Cl | -91 | -90 | >99 |
| S=c1cc[nH]c(Cl)n1 | Sc1ccnc(Cl)n1 | -46 | -45 | >99 |
| S=c1ccnc(Cl)[nH]1 | Sc1ccnc(Cl)n1 | -7 | -8 | 96 |